## Reaction energies (computed, gas phase, 298.15 K, ±0.6 kcal/mol)

reaction: heat of reaction (kcal/mol)
CC(F)(F)F + O=C(CO)OCS → O=C(OCS)C(O)C(F)(F)F + C: 2.6
O=C(OCS)C(O)Cc1ccc(Cl)cc1 + Cl → O=C(OCS)C(O)Cc1ccccc1 + ClCl: 29.5
O=C(OCS)C(O)O + Cl → O=C(OCS)C(O)Cl + O: -0.2
CC(O)F + O=COCS → O=C(OCS)C(O)F + C: -2.6
O=C(OCS)C(O)(S)Cl + Cl → O=C(OCS)C(O)S + ClCl: 24.5
O=C(O)C(O)[N+](=O)[O-] + OCS → O=C(OCS)C(O)[N+](=O)[O-] + O: -3.7
O=C(O)C(O)c1ccccc1 + OCS → O=C(OCS)C(O)c1ccccc1 + O: -3.4
NCOC(=O)C(O)CO + 2 O → O=C(OC[N+](=O)[O-])C(O)CO + 3 [H][H]: 112.0
CC(O)Cc1ccccc1 + O=COC[N+](=O)[O-] → O=C(OC[N+](=O)[O-])C(O)Cc1ccccc1 + C: -8.5
O=C(O)C(O)Cl + O=[N+]([O-])CO → O=C(OC[N+](=O)[O-])C(O)Cl + O: 1.2
NCOC(=O)C(O)F + 2 O → O=C(OC[N+](=O)[O-])C(O)F + 3 [H][H]: 113.3
O=C(S)C(=O)OC[N+](=O)[O-] + [H][H] → O=C(OC[N+](=O)[O-])C(O)S: -16.2